Proton affinities of NCCCCCF, computed (gas phase, 298.15 K, machine-learned potential, ±1.8 kJ/mol)

{"ion_formed": "[NH3+]CCCCCF", "atom": "N", "proton_affinity_kj_per_mol": 950.1}